**Calculated geometry (isolated molecules, Å, at the energy minimum)**

31
C12H17NO
C 2.1806 0.0520 -0.7310
H -0.4742 -0.4519 0.1871
C 1.4364 -0.4465 -1.7290
H 0.0183 1.6802 2.2367
H -2.0240 0.4561 1.5576
C 0.8431 1.0772 2.6161
C -1.9161 -0.1765 -3.3872
C -2.2630 -0.2592 -1.0117
H 2.0494 -1.1972 2.9828
H 2.4889 1.6189 0.6680
H -3.5451 -0.3727 1.9622
H 3.2483 -0.1265 -0.7756
H 0.1283 -0.2894 -4.0439
C -0.8908 -0.3477 -0.8045
H 1.6464 1.7597 2.9351
H 2.6709 -1.3948 1.3418
C -0.0197 -0.3453 -1.9035
H 1.9578 -0.9649 -2.5265
H -2.3168 -0.1128 -4.3892
H 0.8280 1.4880 0.0753
H 0.4981 0.5223 3.4874
H -2.1262 -1.3129 1.4434
C 1.6909 0.9055 0.4025
C -2.6783 -0.3814 1.3099
C -2.7800 -0.1658 -2.3049
H 3.2587 -0.0580 2.3572
O -3.1808 -0.2664 -0.0075
N 1.2853 0.1509 1.5896
H -3.8504 -0.1015 -2.4354
C 2.3776 -0.6640 2.0921
C -0.5414 -0.2754 -3.1947
SMILES: COc1cccc(/C=C\CN(C)C)c1

22
C6H10F2N2O2
F -2.4549 2.5220 -2.5341
H 1.2592 -1.6543 4.0940
H -0.4283 -0.0240 1.6633
C -0.5339 -1.3757 0.0667
O -0.3419 1.5220 -0.0640
H -0.7661 2.9768 -3.4977
C 1.3217 -0.8964 3.3164
O 1.5004 -2.4845 1.5380
F 0.0551 -1.2121 -2.2276
N -0.5076 1.3042 -2.3225
H -0.2762 -2.4258 -0.0412
C 0.2329 -0.5963 -0.9943
C 0.9170 -1.5228 2.0070
H -0.7710 3.2405 -1.7174
H 1.2981 -0.6151 -0.7620
C -1.0713 2.5884 -2.5305
H -0.4863 0.6379 -3.0748
H 0.7012 -0.0469 3.5914
N -0.1639 -0.9567 1.3949
C -0.2382 0.8471 -1.0714
H 2.3596 -0.5801 3.2426
H -1.6055 -1.2481 -0.0769
SMILES: CC(=O)NC[C@@H](F)C(=O)NCF